Calculated bond strengths of CS(=O)(=O)c1cn[nH]c1CSc1cc(N)ccc1Cl (gas phase, 298.15 K, ±0.7 kcal/mol)

| bond | radicals formed | bond dissociation enthalpy (kcal/mol) |
| --- | --- | --- |
| C-H | CS(=O)(=O)c1[c]n[nH]c1CSc1cc(N)ccc1Cl + hydrogen atom ([H]) | 118.0 |
| C-H | CS(=O)(=O)c1cn[nH]c1CSc1cc(N)[c]cc1Cl + hydrogen atom ([H]) | 113.9 |
| C-H | CS(=O)(=O)c1cn[nH]c1CSc1cc(N)c[c]c1Cl + hydrogen atom ([H]) | 113.9 |
| C-H | CS(=O)(=O)c1cn[nH]c1CSc1[c]c(N)ccc1Cl + hydrogen atom ([H]) | 111.9 |
| C-C | CS(=O)(=O)c1[c][nH]nc1 + [CH2]Sc1cc(N)ccc1Cl | 111.4 |
| N-H | CS(=O)(=O)C1=C(CSc2cc(N)ccc2Cl)[N]N=C1 + hydrogen atom ([H]) | 110.4 |
| C-N | CS(=O)(=O)c1cn[nH]c1CSc1c[c]ccc1Cl + amino radical ([NH2]) | 107.3 |
| C-H | [CH2]S(=O)(=O)c1cn[nH]c1CSc1cc(N)ccc1Cl + hydrogen atom ([H]) | 104.4 |
| C-Cl | CS(=O)(=O)c1cn[nH]c1CSc1[c]ccc(N)c1 + chlorine atom ([Cl]) | 97.9 |
| C-S | C[S](=O)=O + Nc1ccc(Cl)c(SCc2[c]cn[nH]2)c1 | 94.2 |
| C-S | CS(=O)(=O)c1cn[nH]c1C[S] + Nc1c[c]c(Cl)cc1 | 92.6 |
| N-H | CS(=O)(=O)c1cn[nH]c1CSc1cc([NH])ccc1Cl + hydrogen atom ([H]) | 92.4 |
| C-H | CS(=O)(=O)c1cn[nH]c1[CH]Sc1cc(N)ccc1Cl + hydrogen atom ([H]) | 89.2 |
| C-S | methyl radical ([CH3]) + Nc1ccc(Cl)c(SCc2[nH]ncc2[S](=O)=O)c1 | 73.6 |
| C-S | [CH2]c1[nH]ncc1S(C)(=O)=O + Nc1ccc(Cl)c([S])c1 | 61.6 |